# Tautomers, calculated (isolated molecules, 298.15 K, from a machine-learned potential, ±1.9 kJ/mol)

| tautomer A | tautomer B | ΔH (A to B) (kJ/mol) | ΔG (A to B) (kJ/mol) |
| --- | --- | --- | --- |
| COC(=O)C(O)C=CCCl | COC(O)=C(O)C=CCCl | 86.4 | 85.4 |
| COC(=O)C(O)C=CCCl | COC(O)C(=O)C=CCCl | 55.8 | 55.8 |